Computed conformers (isolated molecules, atoms numbered as in the SMILES, hydrogens last, from a machine-learned potential, ±0.4 kJ/mol):

**FCOC[SiH3]**

| conformer | shape | ΔE (kJ/mol) |
| --- | --- | --- |
| 1 | F1-C2-O3-C4 -69°; C2-O3-C4-Si5 -177° | 0.0 |
| 2 | F1-C2-O3-C4 -70°; C2-O3-C4-Si5 101° | 5.9 |
| 3 | F1-C2-O3-C4 180°; C2-O3-C4-Si5 -179° | 16.1 |
| 4 | F1-C2-O3-C4 178°; C2-O3-C4-Si5 85° | 24.5 |

**CN(C(=O)O)c1cnccc1Oc1cnnn1C**

| conformer | shape | ΔE (kJ/mol) |
| --- | --- | --- |
| 1 | C1-N2-C3-O4 9°; N2-C3-O5-H22 -176°; C1-N2-C6-C7 -90°; C10-C11-O12-C13 -10°; C11-O12-C13-C14 106° | 0.0 |
| 2 | C1-N2-C3-O4 9°; N2-C3-O5-H22 -177°; C1-N2-C6-C7 -89°; C10-C11-O12-C13 -10°; C11-O12-C13-C14 102° | 0.5 |
| 3 | C1-N2-C3-O4 -7°; N2-C3-O5-H22 179°; C1-N2-C6-C7 79°; C10-C11-O12-C13 45°; C11-O12-C13-C14 17° | 3.6 |
| 4 | C1-N2-C3-O4 7°; N2-C3-O5-H22 -179°; C1-N2-C6-C7 -79°; C10-C11-O12-C13 -38°; C11-O12-C13-C14 -29° | 3.7 |
| 5 | C1-N2-C3-O4 176°; N2-C3-O5-H22 178°; C1-N2-C6-C7 126°; C10-C11-O12-C13 122°; C11-O12-C13-C14 -10° | 4.8 |

**CN([C@@H]1C[C@@]2(Oc3cnnn3P(C)C)CC[C@H]2O1)[C@H]1C[C@@H](NO)O1**

| conformer | shape | ΔE (kJ/mol) |
| --- | --- | --- |
| 1 | C1-N2-C3-C4 -79°; C4-C5-O6-C7 71°; C5-O6-C7-C8 16°; N10-N11-P12-C13 -46°; C1-N2-C19-C20 -63° | 0.0 |
| 2 | C1-N2-C3-C4 -157°; C4-C5-O6-C7 67°; C5-O6-C7-C8 4°; N10-N11-P12-C13 132°; C1-N2-C19-C20 81° | 11.1 |
| 3 | C1-N2-C3-C4 -175°; C4-C5-O6-C7 71°; C5-O6-C7-C8 2°; N10-N11-P12-C13 50°; C1-N2-C19-C20 63° | 20.1 |
| 4 | C1-N2-C3-C4 68°; C4-C5-O6-C7 71°; C5-O6-C7-C8 0°; N10-N11-P12-C13 49°; C1-N2-C19-C20 -163° | 20.9 |
| 5 | C1-N2-C3-C4 -30°; C4-C5-O6-C7 71°; C5-O6-C7-C8 6°; N10-N11-P12-C13 48°; C1-N2-C19-C20 87°; hydrogen bond O23-H···O18 2.18 Å | 25.6 |

**CN([C@@H]1C[C@H](NO)O1)[C@@H]1C[C@@]2(Oc3cnnn3P(C)C)CC[C@H]2O1**

| conformer | shape | ΔE (kJ/mol) |
| --- | --- | --- |
| 1 | C1-N2-C3-C4 -68°; C4-C5-N6-O7 -45°; C5-N6-O7-H33 -33°; C1-N2-C9-C10 70°; C10-C11-O12-C13 72°; hydrogen bond O7-H···N2 2.11 Å | 0.0 |
| 2 | C1-N2-C3-C4 -69°; C4-C5-N6-O7 -45°; C5-N6-O7-H33 -32°; C1-N2-C9-C10 70°; C10-C11-O12-C13 72°; hydrogen bond O7-H···N2 2.11 Å | 0.1 |
| 3 | C1-N2-C3-C4 57°; C4-C5-N6-O7 -60°; C5-N6-O7-H33 -47°; C1-N2-C9-C10 -54°; C10-C11-O12-C13 70°; hydrogen bond O7-H···O8 2.19 Å | 2.9 |
| 4 | C1-N2-C3-C4 42°; C4-C5-N6-O7 -52°; C5-N6-O7-H33 126°; C1-N2-C9-C10 55°; C10-C11-O12-C13 70° | 5.9 |
| 5 | C1-N2-C3-C4 -71°; C4-C5-N6-O7 -29°; C5-N6-O7-H33 -102°; C1-N2-C9-C10 66°; C10-C11-O12-C13 69° | 9.7 |

**CSc1cccc(/C=C/C(F)(F)F)c1**

| conformer | shape | ΔE (kJ/mol) |
| --- | --- | --- |
| 1 | C1-S2-C3-C4 -178°; C6-C7-C8-C9 169°; C8-C9-C10-F11 119° | 0.0 |
| 2 | C1-S2-C3-C4 -1°; C6-C7-C8-C9 -6°; C8-C9-C10-F11 -121° | 0.4 |
| 3 | C1-S2-C3-C4 179°; C6-C7-C8-C9 10°; C8-C9-C10-F11 121° | 0.5 |
| 4 | C1-S2-C3-C4 -1°; C6-C7-C8-C9 -164°; C8-C9-C10-F11 124° | 1.1 |

**NS(=O)(=O)[C@@H]1CCCC[C@H]1CNc1cnno1**

| conformer | shape | ΔE (kJ/mol) |
| --- | --- | --- |
| 1 | H18-N1-S2-O3 -11°; N1-S2-C5-C6 -50°; C9-C10-C11-N12 73°; C10-C11-N12-C13 -99°; C11-N12-C13-C14 -178°; S2 on C5 equatorial; C11 on C10 equatorial; hydrogen bond N12-H···O3 2.19 Å | 0.0 |
| 2 | H18-N1-S2-O3 -21°; N1-S2-C5-C6 75°; C9-C10-C11-N12 -71°; C10-C11-N12-C13 -72°; C11-N12-C13-C14 167°; S2 on C5 equatorial; C11 on C10 equatorial | 8.9 |
| 3 | H18-N1-S2-O3 -12°; N1-S2-C5-C6 -158°; C9-C10-C11-N12 70°; C10-C11-N12-C13 -100°; C11-N12-C13-C14 -177°; S2 on C5 equatorial; C11 on C10 equatorial | 9.5 |
| 4 | H18-N1-S2-O3 4°; N1-S2-C5-C6 65°; C9-C10-C11-N12 62°; C10-C11-N12-C13 145°; C11-N12-C13-C14 -29°; S2 on C5 equatorial; C11 on C10 equatorial | 14.7 |
| 5 | H18-N1-S2-O3 -9°; N1-S2-C5-C6 -48°; C9-C10-C11-N12 -60°; C10-C11-N12-C13 170°; C11-N12-C13-C14 -16°; S2 on C5 equatorial; C11 on C10 equatorial | 16.1 |